Distorted molecules: calculated positions (Å), relaxed positions (Å), forces (kJ/mol/Å, ±0.9) and work on the way back, half of force times distance (kJ/mol); atoms in the order of the SMILES, hydrogens last

# Cc1ccc(CC(=O)/C=C(/O)C(=O)O)cc1

atom x y z x0 y0 z0 Fx Fy Fz work
C1 -0.194 -2.768 3.448 -0.218 -2.801 3.455 23.6 -115.5 51.8 1.8
C2 -0.550 -1.970 2.252 -0.601 -1.977 2.259 -137.9 174.0 33.9 3.0
C3 -1.250 -0.730 2.474 -1.242 -0.750 2.415 77.7 -51.9 -271.5 8.8
C4 -1.612 0.048 1.319 -1.579 0.026 1.311 245.0 -393.9 20.7 8.3
C5 -1.257 -0.403 0.023 -1.288 -0.410 0.022 -84.4 32.9 -3.2 1.2
C6 -1.660 0.364 -1.278 -1.633 0.424 -1.188 74.6 332.4 527.1 34.7
C7 -0.428 0.884 -1.834 -0.373 0.888 -1.882 154.8 -152.3 -423.2 14.1
O8 -0.080 0.505 -2.980 -0.111 0.457 -3.007 -68.4 -33.0 3.0 1.8
C9 0.428 1.733 -1.149 0.455 1.814 -1.126 271.2 316.1 106.7 17.7
C10 1.618 2.434 -1.502 1.621 2.401 -1.486 -233.4 -220.8 52.0 3.7
O11 2.221 3.228 -0.616 2.204 3.238 -0.634 -29.2 -15.0 -89.8 1.0
C12 2.376 2.241 -2.781 2.450 2.283 -2.759 638.4 559.9 330.9 39.0
O13 3.511 2.901 -2.814 3.462 2.950 -2.794 -373.7 -174.9 58.8 5.5
O14 2.051 1.566 -3.733 2.067 1.503 -3.727 -21.6 -207.2 -389.3 5.2
C15 -0.577 -1.606 -0.150 -0.645 -1.637 -0.140 -124.3 86.3 116.7 3.5
C16 -0.297 -2.381 0.947 -0.308 -2.408 0.965 180.6 -296.7 34.3 3.3
H17 0.781 -2.444 3.842 0.710 -2.435 3.897 -47.6 15.0 24.2 2.4
H18 -1.007 -2.739 4.224 -0.987 -2.754 4.225 97.9 5.2 -61.4 0.9
H19 -0.007 -3.824 3.172 -0.069 -3.844 3.184 -33.3 40.5 13.1 0.7
H20 -1.435 -0.385 3.474 -1.487 -0.399 3.408 -18.2 6.7 16.0 -0.1
H21 -2.060 0.935 1.438 -2.082 0.974 1.455 -170.1 299.2 37.3 8.0
H22 -2.262 -0.148 -1.910 -2.213 -0.146 -1.910 -148.2 -148.9 -195.9 -3.8
H23 -2.155 1.332 -0.886 -2.210 1.298 -0.881 5.0 -147.7 -64.8 2.2
H24 0.049 2.022 -0.214 0.092 2.074 -0.140 -14.8 40.5 140.1 5.9
H25 2.993 3.583 -1.122 3.013 3.537 -1.097 -8.3 -28.9 8.8 0.7
H26 1.251 1.070 -3.570 1.201 1.043 -3.507 -197.8 -102.4 38.8 7.5
H27 -0.505 -1.960 -1.124 -0.412 -1.991 -1.136 62.5 -66.2 -147.0 4.8
H28 0.224 -3.451 0.796 0.185 -3.360 0.820 -119.9 246.3 32.1 13.9

Sum of the work: 195.9 kJ/mol. Energy above the relaxed shape: 198.4 kJ/mol

# C=C[C@@H](OC(=O)CCC)[N+](=O)[O-]

atom x y z x0 y0 z0 Fx Fy Fz work
C1 0.795 0.040 -3.562 0.749 0.070 -3.574 -496.5 648.8 -187.8 22.3
C2 -0.199 0.909 -3.036 -0.145 0.914 -3.069 318.7 -140.8 -372.7 14.4
C3 -0.676 0.778 -1.686 -0.636 0.850 -1.661 43.6 258.6 90.5 11.3
O4 -0.009 -0.102 -0.922 0.017 -0.143 -0.948 180.0 -209.9 -89.6 7.8
C5 -0.472 -0.488 0.249 -0.536 -0.435 0.273 -563.7 315.8 348.6 30.6
O6 -1.581 0.069 0.652 -1.551 0.074 0.653 426.2 -265.1 -135.2 5.7
C7 0.353 -1.446 1.108 0.285 -1.461 0.993 -284.2 -254.9 -497.3 40.2
C8 -0.045 -1.522 2.498 -0.038 -1.525 2.479 184.4 166.3 17.5 0.2
C9 0.453 -0.225 3.142 0.422 -0.279 3.223 -407.6 -341.0 365.8 30.3
N10 -0.366 2.173 -1.066 -0.357 2.211 -1.008 214.8 78.2 215.7 8.7
O11 0.490 2.283 -0.203 0.483 2.278 -0.135 59.3 -166.3 41.5 1.6
O12 -0.899 3.161 -1.446 -1.017 3.133 -1.455 -247.3 113.4 -216.0 14.0
H13 1.054 0.188 -4.602 1.062 0.159 -4.603 31.5 -22.7 27.1 0.4
H14 1.105 -0.671 -2.985 1.178 -0.719 -2.976 201.5 -410.7 283.2 18.5
H15 -0.557 1.810 -3.630 -0.579 1.708 -3.661 29.3 -145.0 90.8 5.7
H16 -1.712 0.850 -1.634 -1.719 0.764 -1.590 -190.0 -84.5 40.2 5.2
H17 0.112 -2.466 0.513 0.089 -2.417 0.501 54.7 170.7 121.0 2.8
H18 1.327 -1.256 0.827 1.337 -1.232 0.820 230.5 37.3 10.8 1.6
H19 -1.048 -1.727 2.564 -1.112 -1.658 2.603 -250.9 26.0 21.2 9.3
H20 0.380 -2.373 2.946 0.446 -2.408 2.897 104.2 -90.2 62.1 3.5
H21 1.432 -0.150 3.043 1.500 -0.148 3.129 435.6 31.3 -34.3 13.4
H22 0.185 -0.383 4.239 0.182 -0.347 4.282 58.4 80.3 -106.0 -0.9
H23 -0.014 0.613 2.798 -0.061 0.612 2.826 -132.7 204.1 -96.9 1.7

Sum of the work: 248.2 kJ/mol. Energy above the relaxed shape: 250.9 kJ/mol